Computed heats of reaction (gas phase, 298.15 K, from a machine-learned potential, ±0.7 kcal/mol)

reaction: type, heat of reaction (kcal/mol)
CC(C)(C)C1CCCC(OCCl)O1 + Cl (hydrogen chloride) ⇌ COC1CCCC(C(C)(C)C)O1 + ClCl (chlorine): reverse of the chlorination of a saturated carbon, 32.3
COC1OC(C(C)(C)C)CCC1Cl + Cl (hydrogen chloride) ⇌ COC1CCCC(C(C)(C)C)O1 + ClCl (chlorine): reverse of the chlorination of a saturated carbon, 30.3
CC(C)C (isobutane) + COC1CCCC(C)O1 ⇌ COC1CCCC(C(C)(C)C)O1 + C (methane): reverse of the exchange of groups with methane, -3.8
CC=O (acetaldehyde) + COC1CCCC(C)O1 ⇌ COC1CCCC(C(C)=O)O1 + C (methane): reverse of the exchange of groups with methane, -7.1
COC1CCCC(C(C)(O)OC)O1 ⇌ COC1CCCC(C(C)=O)O1 + CO (methanol): reverse of the addition of methanol to the carbonyl group, 10.4
COC1CCCC(C(C)=NO)O1 + O (water) ⇌ COC1CCCC(C(C)=O)O1 + NO (hydroxylamine): reverse of the oxime formation, 11.3
CC(=O)C1CCCC(OCCl)O1 + Cl (hydrogen chloride) ⇌ COC1CCCC(C(C)=O)O1 + ClCl (chlorine): reverse of the chlorination of a saturated carbon, 31.6
COC1CCCC(C(C)(O)O)O1 ⇌ COC1CCCC(C(C)=O)O1 + O (water): reverse of the hydration of the carbonyl group, 3.8
CN=C(C)C1CCCC(OC)O1 + O (water) ⇌ COC1CCCC(C(C)=O)O1 + CN (methylamine): reverse of the imine formation with methylamine, 0.7
COC1CCCC(C(C)O)O1 ⇌ COC1CCCC(C(C)=O)O1 + [H][H] (hydrogen): reverse of the hydrogenation of the C=O bond, 15.5
COC1CCCC(C(C)(O)C#N)O1 ⇌ COC1CCCC(C(C)=O)O1 + C#N (hydrogen cyanide): reverse of the addition of hydrogen cyanide to the carbonyl group, 12.4
COC1CCCC(Cl)(C(C)C)O1 + Cl (hydrogen chloride) ⇌ COC1CCCC(C(C)C)O1 + ClCl (chlorine): reverse of the chlorination of a saturated carbon, 34.3
COC1(Cl)CCCC(C(C)C)O1 + Cl (hydrogen chloride) ⇌ COC1CCCC(C(C)C)O1 + ClCl (chlorine): reverse of the chlorination of a saturated carbon, 36.2
CC (ethane) + CCC1CCCC(OC)O1 ⇌ COC1CCCC(C(C)C)O1 + C (methane): reverse of the exchange of groups with methane, -3.3
COC1(Cl)CCCC(C(F)(F)F)O1 + Cl (hydrogen chloride) ⇌ COC1CCCC(C(F)(F)F)O1 + ClCl (chlorine): reverse of the chlorination of a saturated carbon, 34.2
COC1CCCC(C)O1 + FC(F)F (fluoroform) ⇌ COC1CCCC(C(F)(F)F)O1 + C (methane): reverse of the exchange of groups with methane, -5.8
FC(F)(F)C1CCCC(OCCl)O1 + Cl (hydrogen chloride) ⇌ COC1CCCC(C(F)(F)F)O1 + ClCl (chlorine): reverse of the chlorination of a saturated carbon, 31.4